## Heats of reaction, calculated (isolated molecules, 298.15 K, ±3 kJ/mol)

reaction: ΔH (kJ/mol) | ΔG (kJ/mol)
- C#Cc1cc(C2CC2)ncc1Cl + hydrogen chloride (Cl) -> C#Cc1ccnc(C2CC2)c1 + chlorine (ClCl): 115.4 | 112.9
- C#Cc1ccnc(C(C)C)c1 -> C#Cc1ccnc(C2CC2)c1 + hydrogen ([H][H]): 155.7 | 122.4